Calculated bond strengths (gas phase, 298.15 K, from a machine-learned potential, ±2 kJ/mol)

CCN=CCC1CC1:

bond	radicals formed	bond dissociation enthalpy (kJ/mol)
C-N	ethyl radical, [CH2]C + [N]=CCC1CC1	312
C-C	methyl radical, [CH3] + [CH2]N=CCC1CC1	329
C-H	CCN=C[CH]C1CC1 + hydrogen atom, [H]	355
C-H	C[CH]N=CCC1CC1 + hydrogen atom, [H]	359
C-C	[CH]=NCC + [CH2]C1CC1	364
C-C	[CH2]C=NCC + [CH]1CC1	365
C-H	CCN=[C]CC1CC1 + hydrogen atom, [H]	405
C-H	[CH2]CN=CCC1CC1 + hydrogen atom, [H]	427
C-H	CCN=CC[C]1CC1 + hydrogen atom, [H]	446
C-H	CCN=CCC1[CH]C1 + hydrogen atom, [H]	455

C#CCCCCC:

bond	radicals formed	bond dissociation enthalpy (kJ/mol)
C-C	C#C[CH2] + [CH2]CCC	328
C-C	C#CCC[CH2] + ethyl radical, [CH2]C	371
C-H	C#C[CH]CCCC + hydrogen atom, [H]	373
C-C	C#CCCC[CH2] + methyl radical, [CH3]	374
C-C	C#CC[CH2] + [CH2]CC	376
C-H	C#CCCC[CH]C + hydrogen atom, [H]	413
C-H	C#CCC[CH]CC + hydrogen atom, [H]	415
C-H	C#CC[CH]CCC + hydrogen atom, [H]	419
C-H	C#CCCCC[CH2] + hydrogen atom, [H]	424
C-C	[C]#C + [CH2]CCCC	524
C-H	[C]#CCCCCC + hydrogen atom, [H]	557

CCC1OC1C(F)(F)F:

bond	radicals formed	bond dissociation enthalpy (kJ/mol)
C-C	methyl radical, [CH3] + [CH2]C1OC1C(F)(F)F	370
C-H	C[CH]C1OC1C(F)(F)F + hydrogen atom, [H]	405
C-C	ethyl radical, [CH2]C + FC(F)(F)C1[CH]O1	408
C-H	[CH2]CC1OC1C(F)(F)F + hydrogen atom, [H]	426
C-C	CCC1[CH]O1 + F[C](F)F	429
C-H	CC[C]1OC1C(F)(F)F + hydrogen atom, [H]	435
C-H	CCC1O[C]1C(F)(F)F + hydrogen atom, [H]	440
C-F	CCC1OC1[C](F)F + fluorine atom, [F]	526

C=CCC#CC[N+](=O)[O-]:

bond	radicals formed	bond dissociation enthalpy (kJ/mol)
C-N	[CH2]C#CCC=C + O=[N+][O-]	195
C-H	C=C[CH]C#CC[N+](=O)[O-] + hydrogen atom, [H]	331
C-H	C=CCC#C[CH][N+](=O)[O-] + hydrogen atom, [H]	362
C-C	vinyl radical, [CH]=C + [CH2]C#CC[N+](=O)[O-]	379
C-H	C=[C]CC#CC[N+](=O)[O-] + hydrogen atom, [H]	458
C-H	[CH]=CCC#CC[N+](=O)[O-] + hydrogen atom, [H]	468
C-C	allyl radical, [CH2]C=C + [C]#CC[N+](=O)[O-]	473
C-C	[C]#CCC=C + [CH2][N+](=O)[O-]	509

CSCC(=O)OCCN:

bond	radicals formed	bond dissociation enthalpy (kJ/mol)
C-S	C[S] + [CH2]C(=O)OCCN	289
C-S	methyl radical, [CH3] + NCCOC(=O)C[S]	315
C-C	[CH2]OC(=O)CSC + [CH2]N	350
C-C	[CH2]SC + NCCO[C]=O	356
C-H	CS[CH]C(=O)OCCN + hydrogen atom, [H]	363
C-N	[CH2]COC(=O)CSC + amino radical, [NH2]	366
C-O	CSCC([O])=O + [CH2]CN	369
C-H	CSCC(=O)OC[CH]N + hydrogen atom, [H]	376
C-H	[CH2]SCC(=O)OCCN + hydrogen atom, [H]	398
C-O	CSC[C]=O + NCC[O]	418
C-H	CSCC(=O)O[CH]CN + hydrogen atom, [H]	418
N-H	CSCC(=O)OCC[NH] + hydrogen atom, [H]	425

C=CCC(C)(O)O:

bond	radicals formed	bond dissociation enthalpy (kJ/mol)
C-C	allyl radical, [CH2]C=C + C[C](O)O	315
C-H	C=C[CH]C(C)(O)O + hydrogen atom, [H]	373
C-C	C=CC[C](O)O + methyl radical, [CH3]	374
C-O	C=CC[C](C)O + hydroxyl radical, [OH]	419
C-C	vinyl radical, [CH]=C + [CH2]C(C)(O)O	432
C-H	[CH2]C(O)(O)CC=C + hydrogen atom, [H]	432
O-H	C=CCC(C)([O])O + hydrogen atom, [H]	450
C-H	C=[C]CC(C)(O)O + hydrogen atom, [H]	456
C-H	[CH]=CCC(C)(O)O + hydrogen atom, [H]	465

CN(C)CNCCl:

bond	radicals formed	bond dissociation enthalpy (kJ/mol)
C-N	C[N]C + [CH2]NCCl	321
C-N	methyl radical, [CH3] + C[N]CNCCl	335
C-N	[CH2]N(C)C + [NH]CCl	342
C-Cl	[CH2]NCN(C)C + chlorine atom, [Cl]	345
C-N	CN(C)C[NH] + [CH2]Cl	364
C-H	CN(C)[CH]NCCl + hydrogen atom, [H]	387
C-H	[CH2]N(C)CNCCl + hydrogen atom, [H]	388
C-H	CN(C)CN[CH]Cl + hydrogen atom, [H]	406
N-H	CN(C)C[N]CCl + hydrogen atom, [H]	419

C=COC(=O)CC#CC:

bond	radicals formed	bond dissociation enthalpy (kJ/mol)
C-O	C=C[O] + CC#CC[C]=O	317
C-C	C=CO[C]=O + [CH2]C#CC	335
C-H	C=COC(=O)[CH]C#CC + hydrogen atom, [H]	352
C-H	[CH2]C#CCC(=O)OC=C + hydrogen atom, [H]	383
C-O	vinyl radical, [CH]=C + CC#CCC([O])=O	420
C-H	C=[C]OC(=O)CC#CC + hydrogen atom, [H]	473
C-H	[CH]=COC(=O)CC#CC + hydrogen atom, [H]	478
C-C	[CH2]C(=O)OC=C + [C]#CC	494
C-C	[C]#CCC(=O)OC=C + methyl radical, [CH3]	529